Distorted molecules: computed positions (Å) and forces (eV/Å, ±0.009); atoms in the order of the SMILES, hydrogens last

ClCOCOCc1ccccc1

Energy above the relaxed shape: 5.842 eV

atom  x (Å)   y (Å)   z (Å)   Fx (eV/Å)  Fy (eV/Å)  Fz (eV/Å)
Cl1   3.817   -2.195  2.264   0.948      -1.243     1.152
C2    3.480   -1.158  0.904   4.903      -1.639     -1.678
O3    2.439   -0.527  1.096   -8.274     8.723      2.469
C4    1.033   -0.880  1.246   3.440      -5.627     -0.781
O5    0.756   -1.640  -0.037  -0.634     -0.153     5.394
C6    0.406   -0.689  -0.864  2.206      3.737      -5.482
C7    -0.779  0.294   -0.623  0.133      -11.173    -0.125
C8    -0.602  1.517   -0.889  -1.904     6.553      1.440
C9    -1.800  2.237   -0.517  -3.632     4.738      0.785
C10   -3.235  1.759   -0.205  7.230      -3.231     -2.019
C11   -3.153  0.252   -0.272  -1.003     3.053      0.317
C12   -2.051  -0.511  -0.424  3.304      1.531      -0.690
H13   4.346   -0.437  0.688   -0.974     -1.131     0.665
H14   3.278   -1.715  0.060   0.885      -2.332     -1.991
H15   0.305   -0.018  1.412   1.622      -1.202     -0.051
H16   1.181   -1.816  1.927   -1.480     2.180      -0.186
H17   1.398   -0.067  -1.148  -1.861     -0.335     0.883
H18   0.357   -1.190  -1.830  -1.038     0.036      -0.361
H19   0.370   2.038   -0.991  -0.869     -0.518     -0.189
H20   -1.685  3.435   -0.369  -0.240     -2.816     -0.702
H21   -4.133  2.355   -0.205  0.227      0.040      0.352
H22   -4.049  -0.224  -0.174  -2.469     -1.350     0.203
H23   -1.951  -1.651  -0.567  -0.521     2.160      0.599

C=C/C=C(\C(=O)CC=C)[S@@](C)=O

Energy above the relaxed shape: 0.281 eV

atom  x (Å)   y (Å)   z (Å)   Fx (eV/Å)  Fy (eV/Å)  Fz (eV/Å)
C1    -0.305  -2.447  2.064   1.425      1.336      -0.254
C2    -0.245  -1.452  1.110   -0.882     -2.308     1.689
C3    0.848   -0.561  1.028   0.779      0.359      -0.223
C4    1.078   0.377   0.094   -0.139     -0.084     0.092
C5    0.318   0.694   -1.127  -0.169     -0.206     -0.341
O6    0.369   1.825   -1.573  -0.085     0.048      -0.144
C7    -0.453  -0.397  -1.896  1.528      0.529      -0.685
C8    -1.891  -0.127  -1.909  -2.098     -0.083     0.296
C9    -2.823  -1.075  -1.623  0.479      2.337      -0.495
S10   2.538   1.385   0.346   0.171      0.375      0.047
C11   1.653   2.858   0.976   1.239      -0.686     1.899
O12   3.278   0.799   1.499   -0.378     0.230      -0.219
H13   -1.131  -3.123  2.187   -0.211     -0.022     -0.208
H14   0.547   -2.569  2.776   -0.829     0.132      -0.664
H15   -1.078  -1.365  0.453   -0.430     0.205      -0.416
H16   1.608   -0.623  1.794   0.124      -0.022     0.260
H17   -0.048  -0.336  -2.944  -0.272     -0.035     0.877
H18   -0.230  -1.378  -1.504  0.046      -0.247     0.009
H19   -2.213  0.919   -2.129  0.312      -1.001     0.091
H20   -2.553  -2.058  -1.354  0.217      -0.960     0.145
H21   -3.866  -0.788  -1.641  0.009      -0.236     0.031
H22   1.170   2.527   1.937   0.242      0.368      -1.055
H23   2.480   3.551   1.243   -0.618     -0.249     -0.291
H24   0.992   3.249   0.240   -0.459     0.223      -0.440

CS[C@@](N)(O)Cc1ccc(C)cc1

Energy above the relaxed shape: 8.352 eV

atom  x (Å)   y (Å)   z (Å)   Fx (eV/Å)  Fy (eV/Å)  Fz (eV/Å)
C1    3.989   0.480   1.649   2.384      -3.541     -0.747
S2    3.697   0.668   -0.121  0.865      0.111      -0.409
C3    1.931   -0.026  -0.371  4.034      2.785      7.157
N4    1.862   -0.001  -1.645  -6.910     2.935      -4.890
O5    1.942   -1.150  0.340   1.539      -6.488     -1.193
C6    1.059   0.898   0.375   -2.821     2.026      0.685
C7    -0.442  0.474   0.250   9.340      13.222     -7.087
C8    -1.144  1.061   -0.769  -1.851     4.848      -4.357
C9    -2.517  0.752   -0.992  1.882      2.066      -1.636
C10   -3.033  -0.341  -0.191  -5.009     5.455      -7.907
C11   -4.459  -0.620  -0.581  0.583      -2.962     -2.662
C12   -2.334  -0.948  0.656   6.465      0.067      0.849
C13   -0.902  -0.513  0.637   -8.173     -17.782    14.518
H14   3.571   1.329   2.036   -1.422     1.430      1.952
H15   3.766   -0.596  2.034   -0.416     2.243      -0.485
H16   5.095   0.541   1.843   -0.892     0.196      -0.552
H17   2.307   -0.675  -2.054  4.131      -4.501     -2.922
H18   0.876   -0.298  -1.873  0.720      0.945      -0.169
H19   2.560   -1.888  -0.194  -2.341     2.926      2.187
H20   1.135   1.941   -0.039  0.103      -1.081     0.451
H21   1.261   0.925   1.454   0.425      -0.163     -0.432
H22   -0.506  1.958   -1.403  -2.312     -2.493     1.642
H23   -3.181  1.424   -1.872  2.016      -2.432     2.887
H24   -4.612  -1.430  -1.519  1.016      1.088      2.854
H25   -4.720  -0.980  0.363   -2.509     -0.916     0.937
H26   -5.055  0.089   -1.120  -0.086     1.379      1.007
H27   -2.719  -1.720  1.182   -0.528     -2.379     1.853
H28   -0.478  -1.014  1.770   -0.237     1.017      -3.528